Reaction thermochemistry (computed, gas phase, 298.15 K, machine-learned potential, ±0.03 eV)

reaction: type | reaction enthalpy (eV)
- OC1CCN(O)CC1 + ClCl (chlorine) → OC1CCN(O)CC1Cl + Cl (hydrogen chloride): chlorination of a saturated carbon | -1.394
- OC1CCN(O)CC1 → ON1CC=CCC1 + O (water): loss of water | 0.480
- OC1CCN(O)CC1 → O=C1CCN(O)CC1 + [H][H] (hydrogen): loss of hydrogen from the alcohol | 0.675
- OC1CCN(O)CC1 + ClCl (chlorine) → ON1CCC(O)(Cl)CC1 + Cl (hydrogen chloride): chlorination of a saturated carbon | -1.538
- CCC1CCNCC1 + ClCl (chlorine) → CC(Cl)C1CCNCC1 + Cl (hydrogen chloride): chlorination of a saturated carbon | -1.376
- CCC1CCNCC1 + ClCl (chlorine) → CCC1(Cl)CCNCC1 + Cl (hydrogen chloride): chlorination of a saturated carbon | -1.473
- CCC1CCNCC1 + C (methane) → CC (ethane) + CC1CCNCC1: exchange of groups with methane | 0.093
- C#Cc1csc(Cl)n1 + [H][H] (hydrogen) → C=Cc1csc(Cl)n1: hydrogenation of the C#C bond to C=C | -1.943
- C#Cc1csc(Cl)n1 + ClCl (chlorine) → C#Cc1nc(Cl)sc1Cl + Cl (hydrogen chloride): chlorination of the aromatic ring | -1.041
- C#Cc1csc(Cl)n1 + C (methane) → C#C (acetylene) + Cc1csc(Cl)n1: exchange of groups with methane | 0.179
- C#Cc1csc(Cl)n1 + O[N+](=O)[O-] (nitric acid) → C#Cc1nc(Cl)sc1[N+](=O)[O-] + O (water): nitration of the aromatic ring with nitric acid | -0.907
- CC(=O)CC(=O)CC=O + CO (methanol) → COC(O)CC(=O)CC(C)=O: addition of methanol to the carbonyl group | -0.619
- CC(=O)CC(=O)CC=O + NO (hydroxylamine) → CC(CC(=O)CC=O)=NO + O (water): oxime formation | -0.477
- CC(=O)CC(=O)CC=O + ClCl (chlorine) → CC(=O)C(Cl)C(=O)CC=O + Cl (hydrogen chloride): chlorination of a saturated carbon | -1.045
- CC(=O)CC(=O)CC=O + OO (hydrogen peroxide) → CC(=O)CC(=O)CC(=O)O + O (water): oxidation of the C(=O)-H group with hydrogen peroxide | -3.842
- CC(=O)CC(=O)CC=O + NO (hydroxylamine) → CC(=O)CC(CC=O)=NO + O (water): oxime formation | -0.519
- CC(=O)CC(=O)CC=O + O (water) → CC(O)(O)CC(=O)CC=O: hydration of the carbonyl group | -0.315
- CC(=O)CC(=O)CC=O + C#N (hydrogen cyanide) → CC(O)(C#N)CC(=O)CC=O: addition of hydrogen cyanide to the carbonyl group | -0.508
- CC(=O)CC(=O)CC=O + CN (methylamine) → CN=CCC(=O)CC(C)=O + O (water): imine formation with methylamine | -0.254
- C=CCC(=N)CCC + BrBr (bromine) → CCCC(=N)CC(Br)CBr: addition of bromine to the C=C bond | -1.319
- C=CCC(=N)CCC + Cl (hydrogen chloride) → CCCC(=N)CCCCl: addition of hydrogen chloride to the C=C bond | -0.701
- C=CCC(=N)CCC + Br (hydrogen bromide) → CCCC(=N)CCCBr: addition of hydrogen bromide to the C=C bond | -0.794
- C=CCC(=N)CCC + O (water) → CCCC(=N)CC(C)O: addition of water to the C=C bond | -0.695
- C=CCC(=N)CCC + Br (hydrogen bromide) → CCCC(=N)CC(C)Br: addition of hydrogen bromide to the C=C bond | -0.876
- C=CCC(=N)CCC + O (water) → CCCC(=N)CCCO: addition of water to the C=C bond | -0.452
- C=CCC(=N)CCC + ClCl (chlorine) → C=CCC(=N)CC(C)Cl + Cl (hydrogen chloride): chlorination of a saturated carbon | -1.409
- C=CCC(=N)CCC + Cl (hydrogen chloride) → CCCC(=N)CC(C)Cl: addition of hydrogen chloride to the C=C bond | -0.793
- CN(C)C=NCO + ClCl (chlorine) → CN(C=NCO)CCl + Cl (hydrogen chloride): chlorination of a saturated carbon | -1.377
- CN(C)C=NCO + [H][H] (hydrogen) → CN(C)CNCO: hydrogenation of the C=N bond | -0.701
- CN(C)C=NCO → CN(C)C=NC=O + [H][H] (hydrogen): loss of hydrogen from the alcohol | 0.291
- CN(C)C=NCO + ClCl (chlorine) → CN(C)C=NC(O)Cl + Cl (hydrogen chloride): chlorination of a saturated carbon | -1.558
- CCOC=CC(N)=O + Cl (hydrogen chloride) → CCOCC(Cl)C(N)=O: addition of hydrogen chloride to the C=C bond | -0.317
- CCOC=CC(N)=O + O (water) → CCOCC(O)C(N)=O: addition of water to the C=C bond | -0.283
- CCOC=CC(N)=O + Br (hydrogen bromide) → CCOCC(Br)C(N)=O: addition of hydrogen bromide to the C=C bond | -0.364
- CCOC=CC(N)=O + Cl (hydrogen chloride) → CCOC(Cl)CC(N)=O: addition of hydrogen chloride to the C=C bond | -0.581
- CCOC=CC(N)=O + C (methane) → CC (ethane) + COC=CC(N)=O: exchange of groups with methane | 0.255
- CCOC=CC(N)=O + ClCl (chlorine) → CC(Cl)OC=CC(N)=O + Cl (hydrogen chloride): chlorination of a saturated carbon | -1.362
- CCOC=CC(N)=O + O (water) → CCOC(O)CC(N)=O: addition of water to the C=C bond | -0.649
- FN1CCC(S)CC1 + ClCl (chlorine) → FN1CCC(S)CC1Cl + Cl (hydrogen chloride): chlorination of a saturated carbon | -1.229
- FN1CCC(S)CC1 + ClCl (chlorine) → FN1CCC(S)C(Cl)C1 + Cl (hydrogen chloride): chlorination of a saturated carbon | -1.279
- C=CCC=CC=CN + ClCl (chlorine) → C=CC(Cl)C=CC=CN + Cl (hydrogen chloride): chlorination of a saturated carbon | -1.316
- C=CCC=CC=CN + BrBr (bromine) → C=CCC(Br)C(Br)C=CN: addition of bromine to the C=C bond | -1.131
- C=CCC=CC=CN + Br (hydrogen bromide) → C=CCC=CCC(N)Br: addition of hydrogen bromide to the C=C bond | -0.616
- C=CCC=CC=CN + C=C (ethylene) → C=CCC1C=CC(N)CC1: Diels-Alder reaction with ethylene | -1.516
- C=CCC=CC=CN + Cl (hydrogen chloride) → NC=CC=CCCCCl: addition of hydrogen chloride to the C=C bond | -0.683
- C=CCC=CC=CN + Cl (hydrogen chloride) → C=CCC=CCC(N)Cl: addition of hydrogen chloride to the C=C bond | -0.481
- C=CCC=CC=CN + Br (hydrogen bromide) → C=CCCC(Br)C=CN: addition of hydrogen bromide to the C=C bond | -0.623
- C=CCC=CC=CN + [H][H] (hydrogen) → C=CCCCC=CN: hydrogenation of the C=C bond | -1.066
- COCOC(=O)C(C)O + ClCl (chlorine) → COCOC(=O)C(C)(O)Cl + Cl (hydrogen chloride): chlorination of a saturated carbon | -1.388
- COCOC(=O)C(C)O → COCOC(=O)C(C)=O + [H][H] (hydrogen): loss of hydrogen from the alcohol | 0.926
- COCOC(=O)C(C)O + O (water) → CC(O)C(=O)O (lactic acid) + COCO: hydrolysis of the C(=O)-O bond | 0.061
- COCOC(=O)C(C)O → C=CC(=O)OCOC + O (water): loss of water | 0.537
- COCOC(=O)C(C)O + C (methane) → CC(C)O (2-propanol) + COCOC=O: exchange of groups with methane | 0.417
- COCOC(=O)C(C)O + ClCl (chlorine) → CC(O)C(=O)OCOCCl + Cl (hydrogen chloride): chlorination of a saturated carbon | -1.342
- CSC1CCC(CN)C1 + OO (hydrogen peroxide) → CS(=O)C1CCC(CN)C1 + O (water): oxidation of the sulfur atom with hydrogen peroxide | -2.346
- CSC1CCC(CN)C1 + C (methane) → CN (methylamine) + CSC1CCC(C)C1: exchange of groups with methane | 0.196
- CSC1CCC(CN)C1 + ClCl (chlorine) → CSC1CCC(Cl)(CN)C1 + Cl (hydrogen chloride): chlorination of a saturated carbon | -1.518
- CSC1CCC(CN)C1 + ClCl (chlorine) → CSC1CC(Cl)C(CN)C1 + Cl (hydrogen chloride): chlorination of a saturated carbon | -1.402
- CNc1nnno1 + ClCl (chlorine) → ClCNc1nnno1 + Cl (hydrogen chloride): chlorination of a saturated carbon | -1.234